# Conformers of Cc1cccc(Cc2ccccc2)n1 (calculated, isolated molecules, atoms numbered as in the SMILES, hydrogens last, machine-learned potential, ±0.4 kJ/mol)

conformer: shape, relative energy (kJ/mol)
- 1: C5-C6-C7-C8 -90°; C6-C7-C8-C9 -66°, 0.00
- 2: C5-C6-C7-C8 99°; C6-C7-C8-C9 77°, 0.43
- 3: C5-C6-C7-C8 36°; C6-C7-C8-C9 74°, 0.59
- 4: C5-C6-C7-C8 -66°; C6-C7-C8-C9 -64°, 1.15
- 5: C5-C6-C7-C8 55°; C6-C7-C8-C9 -113°, 1.36